# Vibrations, calculated (isolated molecules, harmonic)

## C=C(CO/C=C/B(O)O)c1ccc(OC)cc1, C12H15BO4

Harmonic vibrations (cm^-1): 20, 31, 34, 65, 89, 99, 124, 130, 176, 184, 195, 252, 281, 313, 321, 356, 402, 421, 443, 477, 494, 496, 507, 535, 550, 591, 636, 651, 663, 698, 720, 759, 821, 827, 828, 850, 887, 920, 948, 978, 980, 1000, 1005, 1016, 1029, 1034, 1037, 1081, 1136, 1142, 1183, 1192, 1205, 1214, 1263, 1274, 1288, 1328, 1342, 1348, 1367, 1402, 1405, 1418, 1447, 1464, 1480, 1506, 1515, 1517, 1558, 1621, 1659, 1661, 1684, 3011, 3022, 3071, 3091, 3155, 3159, 3168, 3189, 3193, 3201, 3208, 3221, 3244, 3869, 3901
Zero-point energy: 678 kJ/mol
Entropy at 298.15 K (vibrations below 60 cm^-1 counted as 60): 553.7 J/(mol K)
Rotational constants (GHz): 0.793, 0.178, 0.152

## C=C(CO/C=C\B(O)O)c1ccc(OC)cc1, C12H15BO4

Harmonic vibrations (cm^-1): 12, 20, 40, 53, 75, 105, 107, 136, 180, 208, 256, 277, 296, 315, 316, 356, 383, 421, 448, 450, 490, 515, 528, 563, 623, 643, 661, 686, 689, 699, 733, 760, 792, 803, 822, 826, 852, 923, 947, 955, 967, 969, 979, 1028, 1032, 1046, 1080, 1110, 1120, 1134, 1142, 1183, 1201, 1214, 1225, 1288, 1302, 1327, 1340, 1346, 1352, 1388, 1424, 1447, 1457, 1465, 1480, 1506, 1507, 1518, 1557, 1620, 1661, 1674, 1682, 3024, 3043, 3093, 3107, 3145, 3150, 3160, 3184, 3188, 3192, 3208, 3224, 3240, 3792, 3860
Zero-point energy: 678 kJ/mol
Entropy at 298.15 K (vibrations below 60 cm^-1 counted as 60): 548.1 J/(mol K)
Rotational constants (GHz): 0.538, 0.339, 0.241

## C=C(CO/C=C\Br)B(O)O, C5H8BBrO3

Harmonic vibrations (cm^-1): 26, 46, 67, 90, 127, 193, 259, 292, 341, 363, 442, 458, 541, 575, 614, 661, 702, 702, 715, 737, 772, 886, 963, 982, 992, 1029, 1049, 1069, 1121, 1215, 1250, 1307, 1351, 1386, 1393, 1441, 1464, 1505, 1673, 1692, 3034, 3108, 3125, 3168, 3227, 3259, 3783, 3856
Zero-point energy: 353 kJ/mol
Entropy at 298.15 K (vibrations below 60 cm^-1 counted as 60): 445.4 J/(mol K)
Rotational constants (GHz): 1.713, 0.460, 0.395

## C=C(CO/C=C/Br)C(C)(C)C, C9H15BrO

Harmonic vibrations (cm^-1): 39, 42, 82, 135, 186, 200, 221, 250, 274, 289, 305, 321, 338, 368, 372, 387, 459, 499, 553, 568, 737, 745, 750, 829, 872, 931, 944, 945, 952, 956, 961, 994, 1038, 1052, 1063, 1173, 1205, 1245, 1252, 1261, 1314, 1332, 1351, 1398, 1401, 1412, 1427, 1449, 1487, 1493, 1497, 1501, 1513, 1516, 1530, 1665, 1698, 3026, 3030, 3033, 3036, 3097, 3103, 3107, 3109, 3112, 3113, 3117, 3168, 3212, 3253, 3257
Zero-point energy: 583 kJ/mol
Entropy at 298.15 K (vibrations below 60 cm^-1 counted as 60): 473.0 J/(mol K)
Rotational constants (GHz): 1.477, 0.321, 0.297